Computed isomers (gas phase, 298.15 K)

C5H9NO3S (±0.2 kcal/mol):

isomer,enthalpy above the lowest of these (kcal/mol)
C[S@@](=O)C/C(O)=C/C(N)=O,0.0
C[S@@](=O)C/C(O)=C\C(N)=O,3.2

C10H13NOS (±0.2 kcal/mol):

isomer,enthalpy above the lowest of these (kcal/mol)
Cc1ccc([C@@H]2N[C@H]2[S@@](C)=O)cc1,0.0
Cc1ccc([C@@H]2N[C@H]2[S@](C)=O)cc1,0.8
Cc1ccc([C@@H]2N[C@@H]2[S@](C)=O)cc1,4.3
Cc1ccc([C@@H]2N[C@@H]2[S@@](C)=O)cc1,4.4

C11H18O (±0.2 kcal/mol):

isomer,enthalpy above the lowest of these (kcal/mol)
C=C[C@@H]1CO[C@@H]2[C@@H](CC)CC[C@@H]21,0.0
C=C[C@@H]1CO[C@@H]2[C@H](CC)CC[C@@H]21,0.1
C=C[C@@H]1CO[C@@H]2[C@H](CC)CC[C@H]21,11.6
C=C[C@@H]1CO[C@H]2[C@@H](CC)CC[C@@H]21,12.8

C12H10O4S (±0.7 kcal/mol):

isomer,enthalpy above the lowest of these (kcal/mol)
CS(=O)(=O)c1cccc2ccc(C(=O)O)cc12,0.0
CS(=O)(=O)c1ccc2cccc(C(=O)O)c2c1,1.3

C14H11NO2 (±0.3 kcal/mol):

isomer,enthalpy above the lowest of these (kcal/mol)
C#CC[C@@H](O)/C=C/C(=O)c1ccc(C#N)cc1,0.0
C#CC[C@@H](O)/C=C\C(=O)c1ccc(C#N)cc1,0.8

C9H11N3 (±0.2 kcal/mol):

isomer,enthalpy above the lowest of these (kcal/mol)
c1nncc2c1C[C@@H]1CCN[C@H]21,0.0
c1nncc2c1C[C@@H]1CCN[C@@H]21,13.3